**Computed interaction energies (gas phase, molecules kept rigid in the shapes that they have in contact, zero with the same shapes far apart, ±0.1 kcal/mol)**

**O=C(F)CCl and acetaldehyde, CC=O, C···O**

distance (Å): interaction energy (kcal/mol)
2.79: -2.5
2.99: -5.1
3.19: -5.6
3.39: -5.3
3.59: -4.7
3.89: -3.7
4.19: -2.8
4.69: -1.8
5.19: -1.2
6.19: -0.6
7.19: -0.3
9.19: -0.1

**C=C=CCN and acetonitrile, CC#N, N···C**

2.77: -2.6
2.97: -4.4
3.17: -4.8
3.37: -4.5
3.57: -4.0
3.87: -3.2
4.17: -2.5
4.67: -1.6
5.17: -1.0
6.17: -0.5
7.17: -0.3
9.17: -0.1

**C=C=CC(C)C and acetic acid, CC(=O)O, C···H**

1.95: -2.2
2.15: -4.2
2.35: -4.7
2.55: -4.4
2.75: -3.8
3.05: -2.9
3.35: -2.1
3.85: -1.2
4.35: -0.7
5.35: -0.3
6.35: -0.1
8.35: 0.0

**C#CCC(O)O and hydrogen chloride, Cl, O···Cl**

2.68: -2.2
2.88: -6.3
3.08: -7.2
3.28: -6.7
3.48: -5.7
3.78: -4.1
4.08: -2.8
4.58: -1.4
5.08: -0.7
6.08: -0.2
7.08: 0.0
9.08: 0.0

**CS(N)(=O)=O and dimethyl sulfide, CSC, H···S**

2.01: -3.9
2.21: -7.3
2.41: -8.1
2.61: -7.6
2.81: -6.7
3.11: -5.2
3.41: -3.9
3.91: -2.4
4.41: -1.5
5.41: -0.7
6.41: -0.3
8.41: -0.1

**bromine, BrBr and carbon disulfide, S=C=S, Br···S**

2.87: -0.9
3.07: -2.3
3.27: -2.7
3.47: -2.5
3.67: -2.1
3.97: -1.6
4.27: -1.1
4.77: -0.6
5.27: -0.3
6.27: -0.1
7.27: -0.1
9.27: 0.0